Calculated heats of reaction (gas phase, 298.15 K, ±0.6 kcal/mol)

| reaction | reaction enthalpy (kcal/mol) | Gibbs energy of reaction (kcal/mol) |
| --- | --- | --- |
| O=[N+]([O-])c1cnc(O)nc1CO + water, O = OCc1ccnc(O)n1 + nitric acid, O[N+](=O)[O-] | 25.2 | 23.3 |
| OCc1nc(O)ncc1Cl + hydrogen chloride, Cl = OCc1ccnc(O)n1 + chlorine, ClCl | 27.1 | 26.5 |
| Oc1nccc(C(O)Cl)n1 + hydrogen chloride, Cl = OCc1ccnc(O)n1 + chlorine, ClCl | 32.4 | 31.4 |